Computed enthalpies of isomers (gas phase, 298.15 K):

**C13H15ClN5OP (±1.3 kJ/mol)**

isomer                                          ΔH relative to the lowest isomer listed (kJ/mol)
CCC(=O)C#C[C@@H](Nc1c[nH]cc1Cl)[P@](C)n1nccn1   1
CCC(=O)C#C[C@@H](Nc1c[nH]cc1Cl)[P@@](C)n1nccn1  0

**C10H15NO4 (±1 kJ/mol)**

isomer                                  ΔH relative to the lowest isomer listed (kJ/mol)
COC(=O)[C@@H]1CCC(=O)[C@H](NC(C)=O)C1   2
COC(=O)[C@@H]1CCC(=O)[C@@H](NC(C)=O)C1  0

**C15H17BrN4O3 (±4 kJ/mol)**

isomer                                               ΔH relative to the lowest isomer listed (kJ/mol)
O=C(Nc1cnc([C@@H](O)[C@H]2CCC[C@@H]2CBr)nc1)c1cnoc1  68
CN/C(=C/c1n[nH]c(C(=O)Oc2cccc(C)c2)n1)[C@@H](Br)CO   0

**C11H12O4S (±1.1 kJ/mol)**

isomer                           ΔH relative to the lowest isomer listed (kJ/mol)
C[S@@](=O)/C=C\C(=O)OCOc1ccccc1  10
C[S@@](=O)/C=C/C(=O)OCOc1ccccc1  0

**C18H22N2O2 (±4 kJ/mol)**

isomer                                           ΔH relative to the lowest isomer listed (kJ/mol)
NN[C@@H]1CC[C@@]2(OCc3ccc4ccccc4c3)COC[C@@H]12   163
CN[C@@H]1CCCC[C@H](C(=O)Oc2cc3ccccc3cn2)C1       10
CNc1ccc2ncoc2c1C(=O)[C@@H]1CC[C@H]2CCC[C@@H]2C1  0

**C11H12O3S (±3 kJ/mol)**

isomer                        ΔH relative to the lowest isomer listed (kJ/mol)
CS(=O)(=O)/C=C/C=C/Oc1ccccc1  182
CSc1cccc(C(=O)COC(C)=O)c1     0